Distorted molecules, computed positions (Å), relaxed positions (Å), forces (eV/Å, ±0.009) and work on the way back, half of force times distance (eV). Atoms in the order of the SMILES, hydrogens last

# N=C(CC(=O)O)OCc1ccncc1

atom x y z x0 y0 z0 Fx Fy Fz work
N1 0.31 -1.73 -0.51 0.27 -1.73 -0.58 -1.99 -4.60 -0.21 0.05
C2 0.64 -0.70 -1.05 0.63 -0.66 -1.14 -0.19 2.00 -4.86 0.26
C3 0.44 -0.25 -2.59 0.46 -0.21 -2.57 2.20 3.19 3.41 0.12
C4 -0.29 -1.14 -3.43 -0.24 -1.16 -3.50 0.82 -2.35 -1.83 0.11
O5 -0.63 -2.28 -3.17 -0.71 -2.23 -3.24 -0.45 1.14 -0.51 0.06
O6 -0.28 -0.59 -4.67 -0.28 -0.64 -4.74 -2.47 -2.98 -2.37 0.16
O7 1.31 0.25 -0.47 1.30 0.32 -0.49 1.23 2.15 0.27 0.07
C8 1.60 0.08 0.92 1.54 0.09 0.91 -2.19 -0.37 -0.54 0.07
C9 0.39 0.51 1.67 0.36 0.51 1.74 -2.54 -0.72 2.99 0.14
C10 0.09 1.87 2.06 0.15 1.86 2.05 6.85 -0.35 -3.84 0.23
C11 -0.86 2.19 2.87 -0.95 2.21 2.81 -5.63 3.97 2.30 0.22
N12 -1.89 1.33 3.29 -1.84 1.33 3.28 1.68 5.90 0.55 0.04
C13 -1.60 0.17 2.98 -1.63 0.05 2.98 -1.84 -8.62 1.05 0.54
C14 -0.56 -0.42 2.28 -0.56 -0.41 2.23 3.41 3.39 -2.83 0.09
H15 -0.13 -2.34 -1.28 -0.20 -2.32 -1.25 0.64 1.02 1.79 0.01
H16 1.48 0.07 -2.99 1.43 0.03 -2.99 -1.85 -1.06 0.46 0.07
H17 -0.08 0.76 -2.61 -0.10 0.73 -2.57 0.38 -1.02 0.29 0.02
H18 -0.74 -1.31 -5.34 -0.74 -1.29 -5.29 1.63 2.48 2.47 0.09
H19 1.77 -0.96 1.09 1.78 -0.96 1.07 0.54 -0.33 0.30 0.00
H20 2.41 0.72 1.03 2.41 0.71 1.14 1.39 0.76 0.73 0.04
H21 0.94 2.67 1.70 0.84 2.62 1.71 -2.44 -1.67 1.01 0.17
H22 -1.11 3.31 3.08 -1.13 3.25 3.07 0.76 -2.14 -0.13 0.06
H23 -2.26 -0.65 3.44 -2.36 -0.65 3.37 0.33 1.20 -0.76 0.01
H24 -0.47 -1.43 2.01 -0.45 -1.46 2.00 -0.26 -0.99 0.27 0.01

Sum of the work: 2.62 eV. Energy above the relaxed shape: 2.71 eV

# N#Cc1ccc(NC(=O)Nc2ccccc2)cc1

atom x y z x0 y0 z0 Fx Fy Fz work
N1 3.16 0.00 6.17 3.13 0.00 6.18 -0.18 -0.16 -0.44 0.00
C2 2.74 -0.08 5.09 2.72 -0.06 5.10 0.74 0.38 1.94 0.01
C3 2.23 -0.11 3.80 2.20 -0.12 3.77 -0.17 -1.01 -3.42 0.06
C4 0.91 0.20 3.50 0.87 0.25 3.52 -1.92 1.51 2.02 0.10
C5 0.35 0.19 2.24 0.37 0.19 2.24 2.46 -1.12 -0.45 0.02
C6 1.19 -0.25 1.19 1.18 -0.23 1.17 -1.52 0.70 -0.47 0.02
N7 0.57 -0.23 -0.06 0.60 -0.25 -0.09 2.69 -1.33 -1.65 0.08
C8 1.14 -0.75 -1.24 1.13 -0.75 -1.26 -0.65 0.16 0.09 0.00
O9 2.24 -1.28 -1.32 2.22 -1.28 -1.34 -0.79 0.42 0.00 0.01
N10 0.31 -0.63 -2.38 0.32 -0.61 -2.36 1.10 -0.01 1.07 0.02
C11 -0.99 -0.08 -2.42 -0.99 -0.08 -2.42 -0.06 -1.35 -0.52 0.00
C12 -2.05 -0.91 -2.86 -2.04 -0.87 -2.88 0.31 2.68 0.64 0.05
C13 -3.32 -0.33 -2.94 -3.32 -0.35 -2.97 -0.79 -0.62 -0.37 0.01
C14 -3.60 0.99 -2.58 -3.57 0.97 -2.58 3.27 -0.42 0.50 0.05
C15 -2.49 1.77 -2.13 -2.52 1.76 -2.12 -1.77 -0.90 -0.37 0.03
C16 -1.22 1.25 -2.06 -1.23 1.24 -2.05 -1.10 -0.92 -0.51 0.01
C17 2.52 -0.60 1.39 2.51 -0.60 1.42 -0.95 0.52 2.36 0.04
C18 3.03 -0.55 2.69 3.00 -0.53 2.71 -0.23 0.45 1.03 0.02
H19 0.23 0.59 4.30 0.24 0.57 4.34 0.92 -0.60 -0.58 0.00
H20 -0.65 0.43 2.02 -0.66 0.47 2.05 -0.87 0.31 0.12 0.01
H21 -0.37 0.05 -0.16 -0.36 0.07 -0.14 -1.33 0.48 0.33 0.00
H22 0.68 -1.19 -3.14 0.64 -1.18 -3.13 -0.36 0.21 0.10 0.01
H23 -1.87 -1.89 -3.18 -1.84 -1.90 -3.16 0.16 -1.06 -0.19 0.01
H24 -4.11 -0.97 -3.30 -4.13 -0.96 -3.33 -0.03 0.23 0.08 0.00
H25 -4.56 1.38 -2.63 -4.56 1.37 -2.63 -1.28 0.53 -0.09 0.00
H26 -2.67 2.78 -1.84 -2.70 2.78 -1.83 0.01 0.69 0.14 0.00
H27 -0.43 1.86 -1.76 -0.40 1.87 -1.74 1.30 0.84 0.45 0.03
H28 3.12 -0.91 0.62 3.13 -0.93 0.61 1.15 -0.61 -1.59 0.02
H29 4.05 -0.82 2.91 4.03 -0.81 2.91 -0.11 -0.01 -0.22 0.00

Sum of the work: 0.59 eV. Energy above the relaxed shape: 0.60 eV